**Geometry, computed (isolated molecules, Å, at the energy minimum)**

24
C9H11NO3
H 0.01 -2.18 -0.74
H -0.71 1.80 0.63
C 0.35 -1.17 -0.58
H 3.62 1.89 -1.31
C 3.55 0.84 -1.02
C 1.65 -0.82 -0.92
C -1.93 -0.61 0.29
H -2.06 -1.68 0.22
H -3.96 -0.19 -0.30
C -2.95 0.11 -0.57
O -1.83 -0.48 3.74
C 1.25 1.41 -0.14
H -2.77 -0.14 -1.61
O -2.29 -0.19 1.64
H 3.94 0.23 -1.83
C 2.12 0.47 -0.70
O -1.03 -1.92 2.32
H -2.85 1.19 -0.46
C -0.51 -0.23 -0.03
H 2.31 -1.56 -1.35
C -0.05 1.06 0.19
N -1.65 -0.94 2.65
H 4.19 0.69 -0.15
H 1.60 2.42 0.04
SMILES: Cc1ccc([C@H](C)O[N+](=O)[O-])cc1

13
C3H5NO4
H 2.05 2.20 -0.16
C 1.38 1.58 0.45
O -2.02 -2.41 -1.38
H -0.99 0.22 1.02
O -0.62 -1.59 0.07
H 1.56 -0.24 -0.62
H 0.22 0.77 -1.12
H 0.39 -0.74 1.55
O -2.08 -0.27 -1.00
C -0.15 -0.38 0.68
O 1.17 1.85 1.61
N -1.67 -1.39 -0.85
C 0.76 0.40 -0.25
SMILES: O=CCCO[N+](=O)[O-]

18
C5H9NO3
C -0.28 1.03 0.91
O -2.11 1.27 2.67
O -3.71 1.02 1.22
H -0.10 2.01 1.34
H 2.34 -0.64 -1.83
H 1.17 -1.83 -2.55
H -0.68 -0.82 -1.23
C 0.52 0.80 -0.35
H 0.25 1.56 -1.09
C 1.44 -1.21 -1.71
H 1.82 -1.48 0.46
N -2.57 1.10 1.56
H -0.09 0.26 1.66
C 0.33 -0.58 -0.91
C 1.12 -1.72 -0.33
O -1.67 0.95 0.51
H 0.65 -2.68 -0.24
H 1.57 0.95 -0.10
SMILES: O=[N+]([O-])OCCC1CC1